Calculated positions (Å) and forces (eV/Å, ±0.009), distorted molecules. Atoms in the order of the SMILES, hydrogens last

## CO[C@@H](O)/C=C/CF

Energy above the relaxed shape: 0.77 eV

atom x y z Fx Fy Fz
C1 -1.50 1.09 2.07 3.66 2.53 0.89
O2 -0.55 0.49 1.20 0.36 -0.39 -0.21
C3 -0.83 0.63 -0.17 -0.69 2.12 1.09
O4 -0.66 2.02 -0.62 1.89 0.03 0.59
C5 0.06 -0.19 -0.97 2.40 -2.51 -1.40
C6 1.01 -1.07 -0.52 -3.15 2.51 3.15
C7 1.90 -1.91 -1.24 -0.89 -0.92 -2.97
F8 1.64 -1.75 -2.66 0.46 -0.20 1.22
H9 -2.43 0.77 1.88 -3.29 -1.23 -0.65
H10 -1.45 2.21 1.96 -0.16 -1.09 0.16
H11 -1.19 0.84 3.10 -0.23 0.04 -0.62
H12 -1.92 0.43 -0.29 0.79 0.19 -0.43
H13 0.34 2.29 -0.56 -2.76 -1.22 -0.05
H14 -0.02 -0.04 -2.06 -0.14 -0.08 0.54
H15 1.02 -1.15 0.63 0.26 -0.11 -1.68
H16 2.91 -1.66 -1.09 1.46 0.30 0.22
H17 1.74 -2.97 -1.05 0.02 0.03 0.16

## CSCc1cccc(S)c1

Energy above the relaxed shape: 0.27 eV

atom x y z Fx Fy Fz
C1 1.25 0.54 -2.55 -1.51 0.43 0.52
S2 -0.29 1.51 -2.31 0.28 -0.20 -0.62
C3 -0.17 1.86 -0.58 1.97 1.09 1.66
C4 -0.10 0.63 0.33 -0.62 0.44 -0.67
C5 1.04 0.26 1.02 0.01 0.73 -0.02
C6 1.05 -0.88 1.81 -0.09 0.66 -0.49
C7 -0.07 -1.65 1.88 -1.37 -1.45 0.42
C8 -1.27 -1.32 1.18 1.56 0.61 0.07
S9 -2.62 -2.40 1.29 -0.54 0.05 -0.24
C10 -1.25 -0.15 0.41 0.40 -1.24 0.70
H11 1.24 0.29 -3.59 0.17 -0.32 -0.70
H12 1.17 -0.32 -1.92 0.21 -0.46 0.11
H13 2.09 1.14 -2.31 0.75 0.47 0.17
H14 0.77 2.50 -0.35 -1.44 -0.93 -0.56
H15 -1.02 2.50 -0.32 0.12 -0.32 -0.12
H16 1.88 0.94 0.97 0.26 -0.12 0.01
H17 1.91 -1.13 2.36 0.64 -0.26 0.38
H18 -0.04 -2.58 2.48 -0.14 0.70 -0.43
H19 -3.39 -1.73 0.40 0.13 -0.25 0.26
H20 -2.09 0.08 -0.19 -0.76 0.39 -0.45